Computed heats of reaction (gas phase, 298.15 K, ±0.8 kcal/mol)

{"reaction": "C=CCC(=NO)c1ccc(C#N)cc1 + O ⇌ C=CCC(=NO)c1ccc(C(N)=O)cc1", "heat_of_reaction_kcal_per_mol": -17.4, "delta_g_kcal_per_mol": -6.0, "log10_k": 4.4}
{"reaction": "C=CCC(=NO)c1ccc(C#N)cc1 + ClCl ⇌ C=CC(Cl)C(=NO)c1ccc(C#N)cc1 + Cl", "heat_of_reaction_kcal_per_mol": -25.6, "delta_g_kcal_per_mol": -24.7, "log10_k": 18.1}